Enthalpies of isomers of C3H5NO2S (calculated, gas phase, 298.15 K, ±0.7 kJ/mol):

{"isomer": "CC(=O)O/N=C\\S", "enthalpy_above_the_lowest_of_these_kj_per_mol": 0}
{"isomer": "CC(=O)O/N=C/S", "enthalpy_above_the_lowest_of_these_kj_per_mol": 12}